**Enthalpies of homolysis, calculated (gas phase, 298.15 K, ±2 kJ/mol)**

N#Cc1cccc(C(=O)CCl)c1:

| bond | radicals formed | enthalpy of homolysis (kJ/mol) |
| --- | --- | --- |
| C-C | [C]#N + O=C(CCl)c1c[c]ccc1 | 555 |
| C-C | N#Cc1c[c]ccc1 + O=[C]CCl | 405 |
| C-C | N#Cc1cccc([C]=O)c1 + [CH2]Cl | 335 |
| C-Cl | [CH2]C(=O)c1cccc(C#N)c1 + chlorine atom ([Cl]) | 314 |
| C-H | N#Cc1[c]ccc(C(=O)CCl)c1 + hydrogen atom ([H]) | 480 |
| C-H | N#Cc1c[c]cc(C(=O)CCl)c1 + hydrogen atom ([H]) | 475 |
| C-H | N#Cc1cc[c]c(C(=O)CCl)c1 + hydrogen atom ([H]) | 472 |
| C-H | N#Cc1cccc(C(=O)[CH]Cl)c1 + hydrogen atom ([H]) | 377 |
| C-H | N#Cc1[c]c(C(=O)CCl)ccc1 + hydrogen atom ([H]) | 477 |

N#Cc1cccc(C(=O)CN)c1:

| bond | radicals formed | enthalpy of homolysis (kJ/mol) |
| --- | --- | --- |
| C-C | [C]#N + NCC(=O)c1c[c]ccc1 | 555 |
| C-C | N#Cc1c[c]ccc1 + NC[C]=O | 406 |
| C-C | N#Cc1cccc([C]=O)c1 + [CH2]N | 327 |
| C-N | [CH2]C(=O)c1cccc(C#N)c1 + amino radical ([NH2]) | 337 |
| C-H | N#Cc1[c]ccc(C(=O)CN)c1 + hydrogen atom ([H]) | 480 |
| C-H | N#Cc1c[c]cc(C(=O)CN)c1 + hydrogen atom ([H]) | 475 |
| C-H | N#Cc1cc[c]c(C(=O)CN)c1 + hydrogen atom ([H]) | 470 |
| C-H | N#Cc1cccc(C(=O)[CH]N)c1 + hydrogen atom ([H]) | 311 |
| N-H | N#Cc1cccc(C(=O)C[NH])c1 + hydrogen atom ([H]) | 421 |
| C-H | N#Cc1[c]c(C(=O)CN)ccc1 + hydrogen atom ([H]) | 474 |